A relaxed molecule, computed positions (Å). Atoms in the order of the SMILES, hydrogens last

28
C11H10N2O5
O 0.301 -0.714 -2.297
C -0.513 -0.028 -1.747
C -0.362 0.736 -0.429
C 0.555 0.075 0.561
C 0.114 -0.312 1.826
C 0.976 -0.924 2.726
C 2.287 -1.143 2.339
N 3.206 -1.790 3.285
O 4.356 -1.976 2.918
O 2.762 -2.101 4.380
C 2.762 -0.769 1.092
C 1.888 -0.157 0.207
C -1.809 1.012 -0.026
C -2.509 1.297 -1.358
C -1.937 0.230 -2.279
N -1.854 0.648 -3.707
O -2.372 -0.072 -4.540
O -1.252 1.688 -3.933
H 0.086 1.689 -0.739
H -0.909 -0.132 2.126
H 0.650 -1.226 3.708
H 3.791 -0.958 0.833
H 2.239 0.136 -0.772
H -2.245 0.126 0.440
H -1.901 1.840 0.674
H -2.218 2.277 -1.734
H -3.593 1.252 -1.292
H -2.500 -0.701 -2.267

Bonds of each atom but hydrogen, with their lengths:
O1: C2 1.198
C2: O1 1.198, C3 1.531, C15 1.542
C3: C2 1.531, C4 1.503, C13 1.527, H19 1.098
C4: C3 1.503, C5 1.394, C12 1.399
C5: C4 1.394, C6 1.388, H20 1.081
C6: C5 1.388, C7 1.384, H21 1.078
C7: C6 1.384, N8 1.469, C11 1.386
N8: C7 1.469, O9 1.221, O10 1.222
O9: N8 1.221
O10: N8 1.222
C11: C7 1.386, C12 1.386, H22 1.078
C12: C4 1.399, C11 1.386, H23 1.081
C13: C3 1.527, C14 1.531, H24 1.092, H25 1.088
C14: C13 1.531, C15 1.521, H26 1.089, H27 1.087
C15: C2 1.542, C14 1.521, N16 1.490, H28 1.088
N16: C15 1.490, O17 1.217, O18 1.223
O17: N16 1.217
O18: N16 1.223

Double bonds: O1=C2, N8=O9, N16=O17
Aromatic bonds: C4:C5, C4:C12, C5:C6, C6:C7, C7:C11, C11:C12

SMILES: O=C1[C@H](c2ccc([N+](=O)[O-])cc2)CC[C@H]1[N+](=O)[O-]